Calculated positions (Å), relaxed molecules. Atoms in the order of the SMILES, hydrogens last

27
C10H10N2O5
O 2.51 0.67 2.37
C 2.17 0.02 1.42
O 2.59 -1.23 1.18
C 1.26 0.53 0.32
N 0.73 1.82 0.72
C 0.27 2.60 -0.36
C 0.52 4.03 -0.42
O 1.25 3.13 -1.28
C 0.15 -0.46 0.01
C 0.26 -1.32 -1.08
C -0.74 -2.24 -1.35
C -1.84 -2.29 -0.51
N -2.91 -3.26 -0.80
O -3.87 -3.29 -0.04
O -2.77 -3.98 -1.77
C -1.98 -1.44 0.58
C -0.97 -0.52 0.83
H 3.18 -1.47 1.91
H 1.90 0.61 -0.57
H 1.41 2.30 1.29
H -0.60 2.18 -0.86
H -0.18 4.68 -0.92
H 1.12 4.48 0.37
H 1.13 -1.27 -1.72
H -0.68 -2.92 -2.19
H -2.86 -1.51 1.20
H -1.06 0.16 1.66

Bonds of each atom but hydrogen, with their lengths:
O1: C2 1.20
C2: O1 1.20, O3 1.34, C4 1.52
O3: C2 1.34, H18 0.97
C4: C2 1.52, N5 1.45, C9 1.52, H19 1.10
N5: C4 1.45, C6 1.41, H20 1.01
C6: N5 1.41, C7 1.45, O8 1.44, H21 1.09
C7: C6 1.45, O8 1.44, H22 1.08, H23 1.09
O8: C6 1.44, C7 1.44
C9: C4 1.52, C10 1.39, C17 1.39
C10: C9 1.39, C11 1.39, H24 1.08
C11: C10 1.39, C12 1.38, H25 1.08
C12: C11 1.38, N13 1.47, C16 1.39
N13: C12 1.47, O14 1.22, O15 1.22
O14: N13 1.22
O15: N13 1.22
C16: C12 1.39, C17 1.39, H26 1.08
C17: C9 1.39, C16 1.39, H27 1.08

Double bonds: O1=C2, N13=O14
Aromatic bonds: C9:C10, C9:C17, C10:C11, C11:C12, C12:C16, C16:C17

SMILES: O=C(O)[C@H](N[C@H]1CO1)c1ccc([N+](=O)[O-])cc1

---

21
C8H11PS
C 1.84 0.42 -0.84
P 1.49 -0.46 0.73
C 2.85 -1.68 0.70
C 0.15 -1.55 0.18
C -1.13 -1.22 -0.11
C -1.75 0.09 -0.05
C -1.34 1.28 0.51
C -2.29 2.32 0.37
C -3.42 1.91 -0.28
S -3.33 0.27 -0.73
H 1.00 1.08 -1.09
H 2.73 1.04 -0.71
H 2.00 -0.28 -1.67
H 2.72 -2.40 1.52
H 3.80 -1.17 0.86
H 2.89 -2.23 -0.24
H 0.40 -2.60 0.09
H -1.78 -2.02 -0.45
H -0.39 1.39 1.01
H -2.15 3.32 0.75
H -4.30 2.50 -0.52

Bonds of each atom but hydrogen, with their lengths:
C1: P2 1.83, H11 1.10, H12 1.09, H13 1.10
P2: C1 1.83, C3 1.83, C4 1.81
C3: P2 1.83, H14 1.10, H15 1.09, H16 1.09
C4: P2 1.81, C5 1.35, H17 1.08
C5: C4 1.35, C6 1.45, H18 1.09
C6: C5 1.45, C7 1.38, S10 1.73
C7: C6 1.38, C8 1.42, H19 1.08
C8: C7 1.42, C9 1.37, H20 1.08
C9: C8 1.37, S10 1.70, H21 1.09
S10: C6 1.73, C9 1.70

Double bond: C4=C5
Aromatic bonds: C6:C7, C6:S10, C7:C8, C8:C9, C9:S10

SMILES: CP(C)/C=C\c1cccs1